Heats of reaction, calculated (gas phase, 298.15 K, machine-learned potential, ±0.03 eV)

| reaction | type | heat of reaction (eV) | ΔG (eV) |
| --- | --- | --- | --- |
| C#CCC(C)CC(=O)O + CO (methanol) = C#CCC(C)CC(=O)OC + O (water) | esterification with methanol | -0.210 | -0.154 |